Geometry of COC[C@H](N)CC1CC1, C7H15NO (computed, gas phase, Å, at the energy minimum):

24
COC[C@H](N)CC1CC1 C7H15NO
H -0.89 0.18 -2.07
O -0.38 -2.71 0.08
C -1.11 2.79 0.27
H -0.46 -4.72 0.27
H -1.44 2.32 1.19
C 0.63 0.87 0.09
H -1.89 3.26 -0.31
H 0.82 3.40 1.19
H 0.38 4.34 -0.31
H -1.19 -0.25 0.26
C 0.25 3.44 0.27
C 0.44 -1.59 0.36
C 0.03 2.14 -0.46
H 0.57 -1.48 1.44
H -0.77 -1.42 -1.85
H 0.72 0.97 1.18
N -0.31 -0.54 -1.67
C 0.21 -3.91 0.54
C -0.21 -0.36 -0.22
H 1.18 -4.07 0.06
H 0.34 -3.89 1.62
H 1.43 -1.73 -0.10
H 0.02 2.22 -1.54
H 1.63 0.73 -0.31

Rotational constants (GHz): 4.613, 0.640, 0.614